Computed tautomers (gas phase, 298.15 K, ±1.9 kJ/mol)

tautomer A: tautomer B | ΔH (A to B) (kJ/mol) | ΔG (A to B) (kJ/mol)
C#Cc1cc(CO)cc(C(=C)O)c1: C#Cc1cc(CO)cc(C(C)=O)c1 | -51.1 | -52.6
NCNS(=O)(=O)C1=CC=CC(=O)C1: NCNS(=O)(=O)c1cccc(O)c1 | -74.7 | -71.4
CC(O)=NCNS(=O)(=O)CBr: CC(=O)NCNS(=O)(=O)CBr | -60.5 | -64.3
C=C(O)NCNS(=O)(=O)CBr: CC(=O)NCNS(=O)(=O)CBr | -120.5 | -121.6
OC=CC=CC1CO1: O=CCC=CC1CO1 | -11.3 | -12.7
CC(O)=C1C=CC(CF)C=C1: CC(=O)C1C=CC(CF)C=C1 | -7.3 | -6.3
C=C(O)C1C=CC(CF)C=C1: CC(=O)C1C=CC(CF)C=C1 | -47.8 | -47.7
CC(=O)C1=CCC(CF)C=C1: CC(=O)C1C=CC(CF)C=C1 | 21.5 | 21.4
C=C(O)C1=CCC(CF)C=C1: CC(=O)C1C=CC(CF)C=C1 | -29.0 | -31.0
CN(CC=N)CCF: CN(C=CN)CCF | -9.3 | -8.5
NC=C(O)C(O)CBr: NCC(O)C(=O)CBr | -23.1 | -22.5
NCC(O)C(O)=CBr: NCC(O)C(=O)CBr | -34.3 | -34.9
NCC(O)=C(O)CBr: NCC(O)C(=O)CBr | -26.7 | -26.1
NCC(=O)C(O)CBr: NCC(O)C(=O)CBr | -3.1 | -4.2
CC=C1NC(C(=N)O)=CO1: CCc1nc(C(N)=O)co1 | -162.2 | -162.7
CCc1nc(C(=N)O)co1: CCc1nc(C(N)=O)co1 | -51.9 | -53.7
CC=C1NC(C(N)=O)=CO1: CCc1nc(C(N)=O)co1 | -114.2 | -112.5